Reaction energies, computed (gas phase, 298.15 K, machine-learned potential, ±0.03 eV)

reaction: heat of reaction (eV)
- CSC(O)C(=O)OCCc1ccccc1 + O[N+](=O)[O-] (nitric acid) ⇌ CSC(O)C(=O)OCCc1cccc([N+](=O)[O-])c1 + O (water): -1.378
- CSC(O)C(=O)OCCc1ccccc1 + C (methane) ⇌ CCc1ccccc1 (ethylbenzene) + COC(=O)C(O)SC: 0.241
- CSC(O)C(=O)OCCc1ccccc1 + O[N+](=O)[O-] (nitric acid) ⇌ CSC(O)C(=O)OCCc1ccc([N+](=O)[O-])cc1 + O (water): -1.305
- CSC(O)C(=O)OCCc1ccccc1 + ClCl (chlorine) ⇌ O=C(OCCc1ccccc1)C(O)SCCl + Cl (hydrogen chloride): -1.185
- CSC(O)C(=O)OCNC(C)=O + ClCl (chlorine) ⇌ CSC(O)(Cl)C(=O)OCNC(C)=O + Cl (hydrogen chloride): -1.154
- CSC(O)C(=O)OCNC(C)=O + ClCl (chlorine) ⇌ CSC(O)C(=O)OC(Cl)NC(C)=O + Cl (hydrogen chloride): -1.141
- CSC(O)C(=O)OCNC(C)=O ⇌ CSC(=O)C(=O)OCNC(C)=O + [H][H] (hydrogen): 0.566
- CSC(O)C(=O)OCNC(C)=O + O (water) ⇌ CC(=O)O (acetic acid) + CSC(O)C(=O)OCN: 0.079